# Computed molecules in contact (isolated molecules, best geometry found, against the relaxed molecules far apart, machine-learned potential, ±0.4 kJ/mol)

pair                   energy gained on contact (kJ/mol)  closest contact
C=C=CCC=O with CN(C)C  27                                 O···H 2.57 Å